Bond dissociation enthalpies (calculated, isolated molecules, 298.15 K, from a machine-learned potential, ±3 kJ/mol):

**O=C(Oc1ocnc1C(F)F)c1cccc2c1CCCCCC2**

bond: radicals formed | bond dissociation enthalpy (kJ/mol)
C-H: O=C(Oc1o[c]nc1C(F)F)c1cccc2c1CCCCCC2 + hydrogen atom ([H]) | 498
C-H: O=C(Oc1ocnc1C(F)F)c1c[c]cc2c1CCCCCC2 + hydrogen atom ([H]) | 474
C-H: O=C(Oc1ocnc1C(F)F)c1[c]ccc2c1CCCCCC2 + hydrogen atom ([H]) | 473
C-C: O=C(Oc1[c]nco1)c1cccc2c1CCCCCC2 + F[CH]F | 472
C-H: O=C(Oc1ocnc1C(F)F)c1cc[c]c2c1CCCCCC2 + hydrogen atom ([H]) | 469
C-F: O=C(Oc1ocnc1[CH]F)c1cccc2c1CCCCCC2 + fluorine atom ([F]) | 462
C-C: O=[C]Oc1ocnc1C(F)F + [c]1cccc2c1CCCCCC2 | 450
C-O: [O]C(=O)c1cccc2c1CCCCCC2 + FC(F)c1[c]ocn1 | 443
C-H: O=C(Oc1ocnc1C(F)F)c1cccc2c1C[CH]CCCC2 + hydrogen atom ([H]) | 414
C-H: O=C(Oc1ocnc1C(F)F)c1cccc2c1CCCC[CH]C2 + hydrogen atom ([H]) | 411
C-H: O=C(Oc1ocnc1[C](F)F)c1cccc2c1CCCCCC2 + hydrogen atom ([H]) | 407
C-H: O=C(Oc1ocnc1C(F)F)c1cccc2c1CCC[CH]CC2 + hydrogen atom ([H]) | 403
C-H: O=C(Oc1ocnc1C(F)F)c1cccc2c1CC[CH]CCC2 + hydrogen atom ([H]) | 402
C-H: O=C(Oc1ocnc1C(F)F)c1cccc2c1[CH]CCCCC2 + hydrogen atom ([H]) | 382
C-H: O=C(Oc1ocnc1C(F)F)c1cccc2c1CCCCC[CH]2 + hydrogen atom ([H]) | 382
C-O: O=[C]c1cccc2c1CCCCCC2 + [O]c1ocnc1C(F)F | 242

**O=C(Oc1snnc1Cl)c1ccccc1**

C-H: O=C(Oc1snnc1Cl)c1[c]cccc1 + hydrogen atom ([H]) | 478
C-H: O=C(Oc1snnc1Cl)c1c[c]ccc1 + hydrogen atom ([H]) | 475
C-C: O=[C]Oc1snnc1Cl + phenyl radical ([c]1ccccc1) | 475
C-H: O=C(Oc1snnc1Cl)c1cc[c]cc1 + hydrogen atom ([H]) | 473
C-O: [O]C(=O)c1ccccc1 + Clc1[c]snn1 | 434
C-Cl: O=C(Oc1[c]nns1)c1ccccc1 + chlorine atom ([Cl]) | 411
C-O: O=[C]c1ccccc1 + [O]c1snnc1Cl | 295